## Calculated isomers (isolated molecules, 298.15 K, machine-learned potential, ±0.2 kcal/mol)

### C7H11NO2

isomer: relative enthalpy (kcal/mol)
CN(C)/C=C/C(=O)CC=O: 0.0
CN(C)/C=C\C(=O)CC=O: 4.9

### C9H20N2O3S2

CC(C)N(C)[C@H]1CSC[C@@H]1OCS(N)(=O)=O: 0.0
CC(C)N(C)[C@H]1CSC[C@H]1OCS(N)(=O)=O: 2.2